## Vibrations (computed, gas phase, harmonic)

### C#C[C@@]1(O)NCC[C@]1(F)C#Cc1cnsn1, C10H8FN3OS

Harmonic vibrations (cm^-1): 8, 32, 40, 53, 104, 119, 136, 164, 205, 252, 272, 284, 360, 386, 395, 438, 480, 500, 524, 532, 560, 622, 630, 670, 672, 673, 692, 696, 737, 794, 813, 814, 859, 902, 946, 962, 995, 1013, 1054, 1106, 1129, 1164, 1174, 1205, 1232, 1253, 1265, 1337, 1344, 1356, 1380, 1399, 1463, 1479, 1520, 1529, 2182, 2316, 3073, 3098, 3116, 3157, 3232, 3462, 3575, 3813
Zero-point energy: 105.4 kcal/mol
Entropy at 298.15 K (vibrations below 60 cm^-1 counted as 60): 517.7 J/(mol K)
Rotational constants (GHz): 1.110, 0.214, 0.201

### C#C[C@@]1(O)OC[C@@H](N)[C@@H]2CC[C@](C=C)(C(C)=O)N[C@@H]21, C14H20N2O3

Harmonic vibrations (cm^-1): 28, 36, 77, 82, 101, 111, 135, 152, 160, 175, 220, 255, 259, 272, 275, 291, 320, 344, 347, 363, 375, 390, 430, 442, 467, 487, 511, 524, 560, 582, 595, 614, 648, 666, 671, 675, 708, 738, 786, 819, 838, 862, 902, 939, 948, 966, 975, 990, 1009, 1022, 1032, 1044, 1050, 1064, 1081, 1094, 1119, 1141, 1146, 1156, 1179, 1180, 1192, 1220, 1232, 1262, 1281, 1300, 1322, 1328, 1334, 1351, 1361, 1366, 1378, 1385, 1388, 1407, 1416, 1429, 1453, 1468, 1475, 1486, 1495, 1502, 1505, 1658, 1681, 1765, 2164, 2985, 3000, 3018, 3046, 3048, 3054, 3060, 3107, 3108, 3119, 3123, 3141, 3152, 3167, 3235, 3457, 3489, 3547, 3580, 3812
Zero-point energy: 206.3 kcal/mol
Entropy at 298.15 K (vibrations below 60 cm^-1 counted as 60): 575.6 J/(mol K)
Rotational constants (GHz): 0.574, 0.320, 0.262

### C#C[C@@]1(O)OC[C@@H](N)[C@H]2CC[C@@](C=C)(C(C)=O)N[C@@H]21, C14H20N2O3

Harmonic vibrations (cm^-1): 54, 58, 86, 92, 95, 110, 159, 163, 182, 189, 217, 224, 236, 277, 291, 297, 330, 336, 374, 399, 411, 428, 453, 469, 476, 501, 512, 536, 566, 588, 595, 635, 641, 658, 670, 674, 713, 764, 816, 836, 859, 870, 893, 923, 946, 948, 970, 986, 1003, 1015, 1025, 1027, 1042, 1060, 1070, 1113, 1131, 1133, 1150, 1164, 1180, 1190, 1200, 1226, 1240, 1251, 1282, 1300, 1308, 1326, 1339, 1341, 1365, 1372, 1380, 1391, 1397, 1409, 1420, 1425, 1450, 1475, 1477, 1486, 1496, 1502, 1503, 1654, 1684, 1765, 2171, 2969, 3018, 3035, 3035, 3041, 3050, 3071, 3083, 3112, 3118, 3143, 3150, 3161, 3163, 3247, 3459, 3478, 3509, 3599, 3716
Zero-point energy: 206.7 kcal/mol
Entropy at 298.15 K (vibrations below 60 cm^-1 counted as 60): 567.9 J/(mol K)
Rotational constants (GHz): 0.546, 0.340, 0.284